Enthalpies of isomers (computed, gas phase, 298.15 K):

C3H4F3NO5 (±0.5 kcal/mol):

isomer,relative enthalpy (kcal/mol)
O=[N+]([O-])CC(O)(O)OC(F)(F)F,0.0
O=[N+]([O-])C(O)(O)COC(F)(F)F,5.8

C5H5F2N3O (±0.2 kcal/mol):

isomer,relative enthalpy (kcal/mol)
O/N=C\n1cncc1C(F)F,0.0
O/N=C/n1cncc1C(F)F,0.1